**Enthalpies of homolysis of O=[N+]([O-])c1ccc(C2C3C=CC=CC32)cc1, calculated (gas phase, 298.15 K, ±0.6 kcal/mol)**

{"bond": "C-C", "radicals_formed": "O=[N+]([O-])c1cc[c]cc1 + [CH]1C2C=CC=CC12", "enthalpy_of_homolysis_kcal_per_mol": 114.8}
{"bond": "C-H", "radicals_formed": "O=[N+]([O-])c1[c]cc(C2C3C=CC=CC32)cc1 + hydrogen atom, [H]", "enthalpy_of_homolysis_kcal_per_mol": 115.4}
{"bond": "C-H", "radicals_formed": "O=[N+]([O-])c1c[c]c(C2C3C=CC=CC32)cc1 + hydrogen atom, [H]", "enthalpy_of_homolysis_kcal_per_mol": 113.6}
{"bond": "C-H", "radicals_formed": "O=[N+]([O-])c1ccc([C]2C3C=CC=CC23)cc1 + hydrogen atom, [H]", "enthalpy_of_homolysis_kcal_per_mol": 97.9}
{"bond": "C-H", "radicals_formed": "O=[N+]([O-])c1ccc(C2[C]3C=CC=CC32)cc1 + hydrogen atom, [H]", "enthalpy_of_homolysis_kcal_per_mol": 103.4}
{"bond": "C-H", "radicals_formed": "O=[N+]([O-])c1ccc(C2C3[C]=CC=CC32)cc1 + hydrogen atom, [H]", "enthalpy_of_homolysis_kcal_per_mol": 110.7}
{"bond": "C-H", "radicals_formed": "O=[N+]([O-])c1ccc(C2C3C=[C]C=CC32)cc1 + hydrogen atom, [H]", "enthalpy_of_homolysis_kcal_per_mol": 112.2}
{"bond": "C-N", "radicals_formed": "O=[N+][O-] + [c]1ccc(C2C3C=CC=CC32)cc1", "enthalpy_of_homolysis_kcal_per_mol": 74.8}